# Reaction enthalpies from bond strengths (computed, isolated molecules, 298.15 K, bond dissociation enthalpies in kcal/mol, ±0.5 kcal/mol)

O=C(Cc1cccs1)CC1CC1 + hydrogen bromide (Br) → O=C(CBr)CC1CC1 + thiophene (c1ccsc1)
Broken: C-C in O=C(Cc1cccs1)CC1CC1 102.3, Br-H in hydrogen bromide (Br) 87.2
Formed: C-Br in O=C(CBr)CC1CC1 63.1, C-H in thiophene (c1ccsc1) 117.9
ΔH = 189.5 - 181.0 = 8.5 kcal/mol

O=C(O)CC(=O)CBr + bromine (BrBr) → BrCBr + O=C(O)CC(=O)Br
Broken: C-C in O=C(O)CC(=O)CBr 83.0, Br-Br in bromine (BrBr) 46.0
Formed: C-Br in BrCBr 65.5, C-Br in O=C(O)CC(=O)Br 68.2
ΔH = 129.0 - 133.7 = -4.7 kcal/mol

O=C(O)CC(=O)CS + chlorine (ClCl) → hydrogen chloride (Cl) + O=C(O)CC(=O)C(S)Cl
Broken: H-C in O=C(O)CC(=O)CS 82.1, Cl-Cl in chlorine (ClCl) 57.8
Formed: H-Cl in hydrogen chloride (Cl) 103.0, C-Cl in O=C(O)CC(=O)C(S)Cl 62.5
ΔH = 139.9 - 165.5 = -25.6 kcal/mol